# Computed isomers of C3H6FNOS (isolated molecules, 298.15 K, ±0.7 kJ/mol)

isomer	relative enthalpy (kJ/mol)
C[S@@](=O)/C=N/CF	0
C[S@@](=O)/C=N\CF	7